## Vibrations (computed, gas phase, harmonic)

### NCN1CCC(Br)CC1, C6H13BrN2

Vibrational wavenumbers, cm⁻¹: 63, 112, 171, 184, 266, 282, 338, 364, 411, 412, 483, 515, 602, 711, 781, 824, 833, 882, 883, 940, 1016, 1017, 1057, 1075, 1099, 1105, 1154, 1154, 1202, 1212, 1229, 1290, 1336, 1342, 1353, 1367, 1388, 1391, 1400, 1414, 1428, 1468, 1480, 1488, 1502, 1515, 1666, 2954, 2955, 3034, 3037, 3056, 3069, 3072, 3102, 3104, 3108, 3122, 3518, 3607
Zero-point energy: 514.1 kJ/mol
Entropy at 298.15 K (vibrations below 60 cm^-1 counted as 60): 400.4 J/(mol K)
Rotational constants (GHz): 2.063, 0.633, 0.598

### C=C(C)[C@@H](CC(=O)OC)OC(C)=O, C9H14O4

Vibrational wavenumbers, cm⁻¹: 23, 33, 40, 56, 72, 95, 110, 151, 171, 178, 192, 223, 283, 311, 336, 363, 424, 466, 534, 560, 602, 610, 672, 708, 740, 856, 879, 923, 933, 963, 987, 1015, 1032, 1037, 1070, 1071, 1092, 1130, 1186, 1203, 1223, 1258, 1277, 1280, 1329, 1400, 1412, 1414, 1422, 1446, 1458, 1480, 1481, 1488, 1491, 1497, 1500, 1509, 1712, 1799, 1809, 3031, 3065, 3066, 3067, 3091, 3092, 3126, 3133, 3140, 3149, 3152, 3182, 3182, 3242
Zero-point energy: 584.6 kJ/mol
Entropy at 298.15 K (vibrations below 60 cm^-1 counted as 60): 523.1 J/(mol K)
Rotational constants (GHz): 1.015, 0.528, 0.407